Calculated deprotonation enthalpies (isolated molecules, 298.15 K, ±2 kJ/mol)

**CC(OS(C)(=O)=O)C1CO1**

ion formed: atom | deprotonation enthalpy (kJ/mol)
- [CH2-]S(=O)(=O)OC(C)C1CO1: C | 1510.2

**CC(OS(C)(=O)=O)S(C)=O**

- [CH2-]S(=O)(=O)OC(C)S(C)=O: C | 1477.2
- C[C-](OS(C)(=O)=O)S(C)=O: C | 1509.6
- [CH2-]S(=O)C(C)OS(C)(=O)=O: C | 1510.6

**CC(OS(C)(=O)=O)[Si](C)(C)C**

- [CH2-]S(=O)(=O)OC(C)[Si](C)(C)C: C | 1514.9

**CC(OS(C)(=O)=O)c1ccc(N)cc1**

- CC(OS(C)(=O)=O)c1ccc([NH-])cc1: N | 1476.0
- [CH2-]S(=O)(=O)OC(C)c1ccc(N)cc1: C | 1526.0